Bond dissociation enthalpy by substituent, computed (gas phase, 298.15 K, ±3 kJ/mol)

substituent: molecule; product; bond dissociation enthalpy (kJ/mol)
4-aminophenyl: CS(=O)(=O)CC(N)(C#N)c1ccc(N)cc1; CS(=O)(=O)CC([NH])(C#N)c1ccc(N)cc1 + [H]; 443
methoxymethyl: COCC(N)(C#N)CS(C)(=O)=O; COCC([NH])(C#N)CS(C)(=O)=O + [H]; 437
H: CS(=O)(=O)CC(N)C#N; CS(=O)(=O)CC([NH])C#N + [H]; 432
vinyl: C=CC(N)(C#N)CS(C)(=O)=O; C=CC([NH])(C#N)CS(C)(=O)=O + [H]; 431
carboxymethyl: CS(=O)(=O)CC(N)(C#N)CC(=O)O; CS(=O)(=O)CC([NH])(C#N)CC(=O)O + [H]; 438
methoxycarbonyl: COC(=O)C(N)(C#N)CS(C)(=O)=O; COC(=O)C([NH])(C#N)CS(C)(=O)=O + [H]; 438